## Geometry and vibrations of CC(=O)CC(=O)OC(=O)CNC(C)=O, C8H11NO5, calculated (gas phase, Å, at the energy minimum)

Harmonic vibrations (cm^-1): 33, 51, 64, 66, 76, 84, 93, 119, 134, 146, 194, 265, 281, 318, 371, 400, 416, 479, 508, 522, 539, 613, 628, 646, 710, 725, 785, 832, 876, 920, 953, 1005, 1035, 1049, 1059, 1067, 1126, 1145, 1173, 1249, 1273, 1278, 1298, 1326, 1380, 1402, 1412, 1452, 1465, 1472, 1474, 1482, 1490, 1546, 1742, 1771, 1814, 1871, 3045, 3061, 3085, 3086, 3119, 3142, 3149, 3166, 3168, 3169, 3668
Zero-point energy: 506 kJ/mol
Entropy at 298.15 K (vibrations below 60 cm^-1 counted as 60): 528.8 J/(mol K)
Rotational constants (GHz): 0.836, 0.692, 0.514

25
C8H11NO5
H 0.95 0.70 1.89
C 0.93 -1.22 -1.33
H -0.58 -1.80 3.10
H -0.57 -2.74 -1.24
H 0.91 -1.56 2.16
H -0.36 -1.99 -2.85
C 0.93 1.25 -1.12
H -1.18 -1.09 -1.57
H -0.45 -2.45 1.46
C -0.79 -0.36 1.57
C -0.17 -1.62 2.11
O 1.63 -1.72 -0.49
O -1.93 -0.30 1.14
C 1.36 0.10 -1.98
O -1.89 2.92 -0.52
H -1.48 2.23 1.87
C -0.38 -1.81 -1.77
H 0.15 2.81 1.47
C -1.04 2.18 -0.16
O 1.65 2.00 -0.52
H 2.44 0.12 -2.06
N -0.01 0.76 1.62
C -0.59 2.03 1.28
H 0.90 0.21 -2.96
O -0.43 1.34 -1.10